# Conformers, computed (gas phase, atoms numbered as in the SMILES, hydrogens last, ±0.4 kJ/mol)

## O=C[C@@H](/C=C\[C@@H]1CO1)[N+](=O)[O-]

| conformer | shape | energy above the lowest (kJ/mol) |
| --- | --- | --- |
| 1 | O1-C2-C3-C4 36°; C2-C3-C4-C5 -94°; C4-C5-C6-C7 76°; C2-C3-N9-O10 121° | 0.00 |
| 2 | O1-C2-C3-C4 -118°; C2-C3-C4-C5 -93°; C4-C5-C6-C7 92°; C2-C3-N9-O10 91° | 2.03 |
| 3 | O1-C2-C3-C4 90°; C2-C3-C4-C5 -101°; C4-C5-C6-C7 -73°; C2-C3-N9-O10 122° | 9.95 |

## O=C[C@@H](/C=C\[C@H]1CO1)[N+](=O)[O-]

| conformer | shape | energy above the lowest (kJ/mol) |
| --- | --- | --- |
| 1 | O1-C2-C3-C4 92°; C2-C3-C4-C5 -85°; C4-C5-C6-C7 145°; C2-C3-N9-O10 118° | 0.00 |
| 2 | O1-C2-C3-C4 41°; C2-C3-C4-C5 -97°; C4-C5-C6-C7 -84°; C2-C3-N9-O10 127° | 1.75 |
| 3 | O1-C2-C3-C4 33°; C2-C3-C4-C5 -108°; C4-C5-C6-C7 -82°; C2-C3-N9-O10 -73° | 2.41 |
| 4 | O1-C2-C3-C4 26°; C2-C3-C4-C5 -151°; C4-C5-C6-C7 145°; C2-C3-N9-O10 140° | 5.18 |

## O=C[C@@H](/C=C/[C@@H]1CO1)c1ccc([N+](=O)[O-])cc1

| conformer | shape | energy above the lowest (kJ/mol) |
| --- | --- | --- |
| 1 | O1-C2-C3-C4 -7°; C2-C3-C4-C5 131°; C4-C5-C6-C7 65°; C2-C3-C9-C10 128°; C11-C12-N13-O14 -180° | 0.00 |
| 2 | O1-C2-C3-C4 115°; C2-C3-C4-C5 -20°; C4-C5-C6-C7 68°; C2-C3-C9-C10 93°; C11-C12-N13-O14 -178° | 1.03 |
| 3 | O1-C2-C3-C4 117°; C2-C3-C4-C5 -19°; C4-C5-C6-C7 -153°; C2-C3-C9-C10 94°; C11-C12-N13-O14 -178° | 1.19 |
| 4 | O1-C2-C3-C4 -116°; C2-C3-C4-C5 -106°; C4-C5-C6-C7 69°; C2-C3-C9-C10 122°; C11-C12-N13-O14 -178° | 1.69 |

## O=C[C@@H](/C=C/[C@H]1CO1)c1ccc([N+](=O)[O-])cc1

| conformer | shape | energy above the lowest (kJ/mol) |
| --- | --- | --- |
| 1 | O1-C2-C3-C4 -5°; C2-C3-C4-C5 -119°; C4-C5-C6-C7 -66°; C2-C3-C9-C10 123°; C11-C12-N13-O14 0° | 0.00 |
| 2 | O1-C2-C3-C4 -111°; C2-C3-C4-C5 23°; C4-C5-C6-C7 -69°; C2-C3-C9-C10 113°; C11-C12-N13-O14 -1° | 0.86 |
| 3 | O1-C2-C3-C4 119°; C2-C3-C4-C5 -116°; C4-C5-C6-C7 -72°; C2-C3-C9-C10 -74°; C11-C12-N13-O14 -180° | 1.16 |
| 4 | O1-C2-C3-C4 102°; C2-C3-C4-C5 128°; C4-C5-C6-C7 -69°; C2-C3-C9-C10 -59°; C11-C12-N13-O14 -2° | 2.44 |
| 5 | O1-C2-C3-C4 105°; C2-C3-C4-C5 132°; C4-C5-C6-C7 -68°; C2-C3-C9-C10 118°; C11-C12-N13-O14 178° | 2.48 |

## O=C[C@@H](/C=C\[C@@H]1CO1)c1ccc([N+](=O)[O-])cc1

| conformer | shape | energy above the lowest (kJ/mol) |
| --- | --- | --- |
| 1 | O1-C2-C3-C4 -22°; C2-C3-C4-C5 -71°; C4-C5-C6-C7 79°; C2-C3-C9-C10 118°; C11-C12-N13-O14 -1° | 0.00 |
| 2 | O1-C2-C3-C4 -5°; C2-C3-C4-C5 -155°; C4-C5-C6-C7 89°; C2-C3-C9-C10 130°; C11-C12-N13-O14 0° | 1.51 |
| 3 | O1-C2-C3-C4 -3°; C2-C3-C4-C5 -150°; C4-C5-C6-C7 80°; C2-C3-C9-C10 131°; C11-C12-N13-O14 -1° | 1.63 |
| 4 | O1-C2-C3-C4 -4°; C2-C3-C4-C5 -173°; C4-C5-C6-C7 -148°; C2-C3-C9-C10 -85°; C11-C12-N13-O14 178° | 4.01 |

## O=C[C@@H](/C=C\[C@H]1CO1)c1ccc([N+](=O)[O-])cc1

| conformer | shape | energy above the lowest (kJ/mol) |
| --- | --- | --- |
| 1 | O1-C2-C3-C4 -6°; C2-C3-C4-C5 -142°; C4-C5-C6-C7 -80°; C2-C3-C9-C10 127°; C11-C12-N13-O14 -179° | 0.00 |
| 2 | O1-C2-C3-C4 -117°; C2-C3-C4-C5 -124°; C4-C5-C6-C7 -84°; C2-C3-C9-C10 129°; C11-C12-N13-O14 -179° | 4.89 |
| 3 | O1-C2-C3-C4 -3°; C2-C3-C4-C5 -180°; C4-C5-C6-C7 74°; C2-C3-C9-C10 103°; C11-C12-N13-O14 2° | 11.69 |
| 4 | O1-C2-C3-C4 -9°; C2-C3-C4-C5 -157°; C4-C5-C6-C7 86°; C2-C3-C9-C10 -67°; C11-C12-N13-O14 -180° | 11.76 |